# Electron affinities of radicals, calculated (isolated molecules, 298.15 K, machine-learned potential, ±0.6 kcal/mol)

radical: anion, electron affinity (kcal/mol)
C#Cc1ccc2ccc(C([NH])=O)cc2n1: C#Cc1ccc2ccc(C([NH-])=O)cc2n1, 75.5
[C]#Cc1ccc2ccc(C(C)C)nc2c1: [C-]#Cc1ccc2ccc(C(C)C)nc2c1, 77.1
[C]#Cc1ccc2ccc(-c3ccccc3)nc2c1: [C-]#Cc1ccc2ccc(-c3ccccc3)nc2c1, 78.5
[C]#Cc1ccc2ccc(C(C)C)cc2n1: [C-]#Cc1ccc2ccc(C(C)C)cc2n1, 79.8
[C]#Cc1ccc2ccc(C(=O)OC)nc2c1: [C-]#Cc1ccc2ccc(C(=O)OC)nc2c1, 80.9
[C]#Cc1ccc2ccc(C(F)(F)F)nc2c1: [C-]#Cc1ccc2ccc(C(F)(F)F)nc2c1, 83.6
[C]#Cc1ccc2ccc(C(=O)OC)cc2n1: [C-]#Cc1ccc2ccc(C(=O)OC)cc2n1, 84.8
[C]#Cc1ccc2ccc(C(=O)O)cc2n1: [C-]#Cc1ccc2ccc(C(=O)O)cc2n1, 85.7
[C]#Cc1ccc2ccc(C(N)=O)cc2n1: [C-]#Cc1ccc2ccc(C(N)=O)cc2n1, 85.7
[C]#Cc1ccc2ccc(C#N)nc2c1: [C-]#Cc1ccc2ccc(C#N)nc2c1, 85.8
[C]#Cc1ccc2ccc(C(F)(F)F)cc2n1: [C-]#Cc1ccc2ccc(C(F)(F)F)cc2n1, 87.0
C#Cc1ccc2ccc(C([O])=O)cc2n1: C#Cc1ccc2ccc(C(=O)[O-])cc2n1, 88.2